Computed positions (Å) and forces (kcal/mol/Å, ±0.2), distorted molecules. Atoms in the order of the SMILES, hydrogens last

C=C[C@H](OC/C=C\NC(C)=O)c1ccc(F)cc1

Energy above the relaxed shape: 49.0 kcal/mol

atom,x (Å),y (Å),z (Å),Fx (kcal/mol/Å),Fy (kcal/mol/Å),Fz (kcal/mol/Å)
C1,0.816,1.201,-2.321,22.8,-29.7,-41.3
C2,1.009,0.115,-1.656,13.1,-57.4,97.2
C3,0.501,-0.022,-0.054,31.8,-43.8,-139.9
O4,-0.225,1.102,0.143,-37.8,-4.8,57.5
C5,-0.917,0.857,1.438,17.7,146.4,-12.9
C6,-1.980,-0.053,1.461,-4.8,-53.8,23.7
C7,-2.644,-0.533,0.451,-67.7,-8.6,-50.8
N8,-2.654,-0.011,-0.849,1.3,-20.8,50.0
C9,-3.428,-0.428,-1.854,35.0,17.1,-43.6
C10,-3.066,0.214,-3.203,-27.3,-30.2,-16.9
O11,-4.245,-1.272,-1.726,-51.8,-43.7,5.6
C12,1.666,-0.255,0.807,-11.1,5.7,-9.6
C13,1.819,-1.407,1.492,12.6,-72.3,56.4
C14,2.874,-1.585,2.425,1.6,17.8,-16.9
C15,3.812,-0.526,2.544,-7.0,-50.1,25.3
F16,4.809,-0.754,3.434,-3.0,10.2,-6.3
C17,3.729,0.635,1.842,-57.8,-31.4,-32.1
C18,2.615,0.684,0.941,59.2,85.0,12.1
H19,1.139,1.279,-3.307,14.5,3.7,-34.9
H20,0.278,1.953,-1.963,-48.9,71.7,37.3
H21,1.628,-0.734,-1.975,-9.2,8.8,-2.1
H22,-0.087,-0.959,-0.168,-2.3,12.2,16.1
H23,-1.366,1.927,1.606,18.0,-36.6,0.6
H24,-0.176,0.749,2.212,6.6,-8.7,5.1
H25,-2.164,-0.572,2.377,0.2,-1.8,13.5
H26,-3.448,-1.253,0.569,6.6,-1.8,3.7
H27,-1.963,0.624,-1.022,46.6,45.7,-17.4
H28,-3.728,-0.311,-4.000,31.4,21.2,30.6
H29,-3.376,1.253,-3.146,7.4,5.5,-5.8
H30,-1.978,0.089,-3.414,-20.5,6.4,1.7
H31,1.109,-2.242,1.387,5.4,13.4,0.3
H32,3.003,-2.489,3.047,-3.3,15.4,-13.7
H33,4.398,1.422,1.949,23.8,26.0,2.0
H34,2.532,1.638,0.383,-3.3,-17.1,5.6

COC(=O)[C@H](O)[C@@H](O)CC1CCC1

Energy above the relaxed shape: 17.6 kcal/mol

atom,x (Å),y (Å),z (Å),Fx (kcal/mol/Å),Fy (kcal/mol/Å),Fz (kcal/mol/Å)
C1,-1.368,-3.372,-2.560,0.2,0.7,0.0
O2,-0.896,-2.372,-1.644,-0.4,-0.1,-0.2
C3,-1.383,-1.154,-1.856,0.4,-0.9,1.1
O4,-2.188,-0.875,-2.711,-0.2,0.6,-0.9
C5,-0.840,-0.133,-0.879,0.7,0.6,-3.9
O6,-1.394,1.125,-1.188,0.9,1.4,-1.7
C7,0.682,-0.051,-0.974,9.4,-36.8,34.1
O8,1.130,0.069,-2.271,-60.9,129.4,-57.9
C9,1.269,0.973,-0.015,-0.5,2.1,-3.4
C10,1.086,0.655,1.455,-0.2,0.0,0.2
C11,-0.280,0.898,2.150,-0.1,0.2,0.2
C12,0.487,1.414,3.385,0.3,0.1,-0.4
C13,1.708,1.641,2.470,-0.2,0.7,-0.4
H14,-2.450,-3.451,-2.500,-0.1,-0.2,0.0
H15,-0.894,-4.295,-2.249,0.0,0.0,-0.1
H16,-1.080,-3.110,-3.574,0.0,-0.2,0.2
H17,-1.131,-0.443,0.127,0.8,0.3,0.1
H18,-2.046,0.964,-1.883,-0.6,0.0,-0.4
H19,1.092,-1.039,-0.759,-5.9,-3.7,19.3
H20,0.599,1.056,-2.547,56.1,-94.4,13.2
H21,0.831,1.952,-0.233,0.2,0.8,0.2
H22,2.336,1.040,-0.239,0.3,-0.1,0.1
H23,1.434,-0.359,1.671,-0.3,0.2,-0.4
H24,-0.826,1.699,1.649,0.0,-0.1,0.0
H25,-0.947,0.049,2.291,0.0,-0.1,0.1
H26,0.672,0.613,4.098,0.0,-0.3,0.2
H27,0.080,2.273,3.913,-0.1,0.2,0.1
H28,2.698,1.414,2.860,0.0,-0.1,0.0
H29,1.710,2.652,2.059,0.0,-0.4,0.3

CC(C)(C)COP(=O)(O)O

Energy above the relaxed shape: 240.7 kcal/mol

atom,x (Å),y (Å),z (Å),Fx (kcal/mol/Å),Fy (kcal/mol/Å),Fz (kcal/mol/Å)
C1,0.353,-1.629,-1.069,12.1,-178.1,-48.0
C2,0.788,-0.392,-0.972,72.5,276.4,142.9
C3,2.177,-0.206,0.403,-569.7,367.1,359.8
C4,1.431,0.479,-2.126,-121.8,-107.3,0.7
C5,-0.332,0.483,-0.249,98.3,86.3,24.6
O6,-0.830,0.038,1.013,31.2,-44.5,-46.6
P7,-2.159,0.492,1.589,-12.9,-43.8,141.1
O8,-3.449,0.407,0.999,-35.9,9.7,-52.1
O9,-1.629,1.844,2.172,-71.2,89.2,10.5
O10,-2.326,-0.453,3.065,142.5,201.6,-36.3
H11,1.277,-2.201,-1.283,-12.0,-13.0,-29.4
H12,0.210,-2.128,-0.159,-29.2,-3.5,38.0
H13,-0.465,-1.790,-1.767,0.7,-7.5,-3.8
H14,2.452,0.881,0.291,-26.2,-18.7,30.0
H15,2.676,-0.502,-0.058,561.0,-367.0,-474.0
H16,1.678,-0.666,1.185,-0.4,-8.8,38.7
H17,1.620,1.445,-1.886,34.0,55.8,21.5
H18,0.544,0.508,-2.814,20.6,4.4,-6.3
H19,2.078,-0.259,-2.494,42.3,2.8,-24.9
H20,-0.966,0.734,-0.978,-93.8,-7.7,-56.7
H21,-0.036,1.689,-0.119,7.3,-69.4,7.0
H22,-2.383,2.607,2.278,61.8,-71.7,-6.8
H23,-2.808,-1.150,2.980,-111.0,-152.3,-30.1

FCOC(=S)COC(F)(F)F

Energy above the relaxed shape: 106.8 kcal/mol

atom,x (Å),y (Å),z (Å),Fx (kcal/mol/Å),Fy (kcal/mol/Å),Fz (kcal/mol/Å)
F1,1.865,-1.454,-2.735,50.7,-193.8,-4.9
C2,1.413,-0.352,-2.486,-6.3,213.3,-24.1
O3,0.283,-0.166,-1.743,-17.8,-42.7,99.2
C4,0.503,-0.352,-0.229,31.2,36.9,-66.6
S5,1.941,-0.192,0.452,-9.2,-9.8,2.0
C6,-0.824,-0.434,0.323,24.5,-166.2,102.8
O7,-0.953,-0.483,1.927,65.1,-97.7,-138.6
C8,-1.066,0.719,2.320,-248.1,-272.7,234.8
F9,-0.468,1.559,1.959,251.2,348.4,-188.0
F10,-0.757,0.623,3.678,-25.0,0.2,9.5
F11,-2.398,0.968,2.166,-25.2,33.3,13.5
H12,1.064,0.025,-3.457,3.5,18.0,2.8
H13,2.261,0.286,-2.070,-25.2,-10.0,-8.7
H14,-1.480,0.202,0.044,-92.1,113.7,-48.7
H15,-1.310,-1.431,0.008,22.7,29.0,15.0

N#CNC(=O)O

Energy above the relaxed shape: 21.7 kcal/mol

atom,x (Å),y (Å),z (Å),Fx (kcal/mol/Å),Fy (kcal/mol/Å),Fz (kcal/mol/Å)
N1,1.146,-1.958,-1.404,-22.5,70.5,81.3
C2,0.923,-1.161,-0.525,39.5,-83.2,-86.6
N3,0.761,-0.228,0.423,-13.3,-41.3,-75.3
C4,-0.286,0.548,0.366,-171.6,136.3,76.3
O5,-0.606,1.384,1.274,51.4,-56.2,-55.6
O6,-1.243,0.372,-0.612,44.5,-27.2,-11.6
H7,1.339,-0.123,1.170,44.7,4.9,53.6
H8,-2.006,0.980,-0.549,27.1,-3.9,18.0

O=C(O)Cc1ccc(C2CC2)o1

Energy above the relaxed shape: 11.9 kcal/mol

atom,x (Å),y (Å),z (Å),Fx (kcal/mol/Å),Fy (kcal/mol/Å),Fz (kcal/mol/Å)
O1,0.946,2.732,-2.354,0.9,1.5,2.2
C2,1.405,1.663,-2.101,8.8,-58.6,-15.1
O3,1.419,0.589,-3.047,10.7,32.0,57.0
C4,2.086,1.170,-0.810,-43.9,54.6,-8.1
C5,1.428,0.062,-0.151,1.6,-68.1,-4.1
C6,1.815,-1.255,0.053,-49.9,45.6,15.8
C7,0.692,-1.893,0.686,-15.9,19.6,-0.5
C8,-0.319,-0.954,0.771,18.5,-18.0,-5.8
C9,-1.704,-0.996,1.328,55.6,10.7,-40.3
C10,-2.752,-0.176,0.631,-19.6,-6.4,-24.0
C11,-2.221,0.214,1.949,-12.4,35.3,32.5
O12,0.130,0.215,0.213,-11.1,9.1,12.6
H13,1.003,0.997,-3.780,-16.5,8.7,-35.1
H14,3.073,0.992,-1.074,42.4,-18.4,-7.3
H15,2.083,2.034,-0.158,1.3,6.8,4.7
H16,2.752,-1.632,-0.167,34.1,-17.2,-7.6
H17,0.601,-2.892,1.060,3.1,-5.6,-0.2
H18,-1.949,-1.939,1.718,-9.4,-21.5,10.3
H19,-3.740,-0.643,0.578,8.8,9.4,-1.1
H20,-2.443,0.425,-0.237,-4.1,-11.3,12.1
H21,-1.626,1.127,1.997,1.0,-11.3,-0.8
H22,-2.845,0.056,2.810,-4.2,3.0,2.9